**Molecules heated until they break, 1.5 ps at each temperature, computed**

SMILES                                                                                   first breaks at (K)  bonds broken                     pieces
O=C(O)C[SiH2][SiH](CC(=O)O)CC(=O)O                                                       4000                 O–H, Si–H and Si–Si              C4H8O4Si and C2H4O2Si
COC(F)(F)c1ccc(B2NBNB(c3ccc(C(F)(F)OC)cc3)N2c2ccc(C(F)(F)OC)cc2)cc1                      none up to 4000      none                             C24H24B3F6N3O3
B/N=N/[SiH2]C1CC(P)CC(C(=O)O)C1                                                          3200                 B–N and N–Si                     C7H14O2PSi, BH2 and N2 (nitrogen)
FC(F)(/C=C/NN[Si](C#C/C=C/C12CC3CC(CC(C3)C1)C2)(NN/C=C/[SiH3])PC(F)(F)C(F)(F)F)C1CCCCC1  3200                 N–N                              C25H34F7N3PSi and C2H6NSi
BOC(C)(C)[PH]1=N[PH2]=N[PH](OC(=O)NB[SiH3])=N1                                           3200                 B–Si, C–P and Si–H               CH7BN4O2P3, C3H8BO and H2Si
NOC(=O)c1ccc(-c2cc(-c3ccc(C(=O)ON)cc3)c(-c3ccc(C(=O)ON)cc3)s2)cc1                        3200                 3 C–C, C–O and 2 N–O             C22H13S, H2NO, 2 H2N, 2 CO2 (carbon dioxide) and CO (carbon monoxide)
COCOOC(OOCOC)OOCOC                                                                       2500                 2 C–H and O–O                    C5H10O7, C2H4O2 and 2 H
CC(C)(/C=C/C(=O)NC(=O)O)B1NBN(C(=O)OC(F)(F)F)BN1                                         3200                 B–N, C–C, C–F, C–H, C–N and C–O  C4H10B3FN3O, C4H4NO3 and CF2O

* * *

| SMILES | first breaks at (K) | bonds broken | pieces |
| --- | --- | --- | --- |
| CC(C)(c1ccccc1)C(F)(F)[SiH]1O[SiH2]O[SiH](C(F)(F)C(C)(C)c2ccccc2)O1 | 3200 | C–C, C–F and C–Si | C10H15F3O3Si3 and C10H11F |
| FSSc1cc(SSF)c(SSF)s1 | 3200 | C–S | C4HF2S5 and S2F |
| [N-]=[N+]=N[SiH](C=CC(=O)O[SiH3])SSC(=O)O | 3200 | C–S, N=N, Si–H and S–Si | C3H6NO2Si2, CHO2, N2 (nitrogen) and S2 |
| FC(F)(C/N=N/C1CC1)C1CC(C(F)(F)C/N=N/C2CC2)CC(C(F)(F)C/N=N/C2CC2)C1 | 3200 | 4 C–C, 4 C–N and N=N | C11H13F6, 2 C3H5, C2H4 (ethylene), CH2N, CHN and 2 N2 |
| OC1CCC1BBNC(F)(F)F | 4000 | B–B, 2 C–C and C–H | C4H7BO and CH3BF3N |
| COS[SiH2][SiH2]SOC | 4000 | C–H, 2 O–S, 3 Si–H and S–Si | CH4O, Si2HS2, CH2O and 3 H |
| C=CC12CC(C=CCl)(C1)C2 | 4000 | C=C, 3 C–C and C–H | C8H10 and CHCl |
| FC(F)(F)C1COCCOC(C(F)(F)F)CO1 | 4000 | C–C, 2 C–H and 2 C–O | C6H5F6O2, CH2O and CH3 |
| CC(F)(F)Bc1ccc(Br)c(C(C)(C)C)c1 | 2500 | B–C, B–H and 2 C–F | C12H15BBrF2 and H |
| CP/C=C/BN(B/C=C/PC)B/C=C/PC | 2500 | 2 B–H and B–N | C6H13B2NP2 and C3H8BP |
| CC(C)(O)c1c([SiH2]C2CC2)cc(SC(F)(F)F)c2cc(C(=O)OC(=O)Nc3ccccc3)cc(OOP)c12 | 1000 | O–O | C25H23F3NO5SSi and PH2O |
| O=C(NC1CCCCC1)OC(=O)C1COC(C(=O)OC(=O)NC2CCCCC2)COC(C(=O)OC(=O)NC2CCCCC2)CO1 | 3200 | C–H and 2 C–O | C23H32N2O10 and C7H13NO2 |

* * *

SMILES                                                                                     first breaks at (K)  bonds broken               pieces
N#CC(N=[N+]=[N-])c1ccc(Br)cc1                                                              3200                 C–C and N=N                C6H4Br, C2HN2 and N2 (nitrogen)
CNC(=O)[SiH2]Pc1ccc2cc(PC(N)=O)ccc2c1                                                      3200                 C–N and C–P                C12H14NOP2Si, H2N and CO (carbon monoxide)
CC(C)(S)NNC12CC(N)(C1)C2                                                                   3200                 3 C–C, C–H and 3 C–N       C3H7S, C3H4, H2N2, C2H2 and H2N
CO/N=N/C(F)(F)C=Cc1cc2ccc3ccc(C=CC(F)(F)/N=N/OC)c4ccc(c1)c2c34                             2500                 C–H, 2 C–N and 2 N–O       C22H12F4, CH3O, CH2O, 2 N2 (nitrogen) and H
B[SiH2]C12CC3CC([SiH2]B)(C1)CC([SiH2]B)(C3)C2                                              3200                 2 B–H, B–Si and 4 Si–H     C10H22B2Si3 and BH3
CC(C)(Cl)c1cc2ccc3cccc4ccc(c1CC(F)(F)C#CN)c2c34                                            4000                 C~C, 2 C–C, C–Cl and C–H   C19H12, C3H2F2N, CH3 and HCl (hydrogen chloride)
O=C[SiH]1O[SiH2]O[Si](C=O)(C=O)O1                                                          3200                 C–H and C–Si               C2H6O5Si3 and CO (carbon monoxide)
B1NB(C23CC([SiH2]c4ccccc4)(C2)C3)NBN1C12CC([SiH2]c3ccccc3)(C1)C2                           4000                 B–C, 2 B–N, 5 C–C and C–H  C11H16B2N2Si, C8H9Si and C3H5BN
CC(C)(C(F)(F)SSO)S(=O)(=O)BC12CC(C34CC5CC(CC(C5)C3)C4)(C1)C2                               3200                 2 C–C, C–H, C–S and O–S    C15H23BO2S, C4H5F2S2 and HO
FC(F)(F)c1ccc(CC#CCl)cc1                                                                   none up to 4000      none                       C10H6ClF3
CC(C)(C)NCC(F)(F)c1cc(PO)c(-c2ccc(P)cc2)c2ccc(C=O)c(C(=O)OC(C)(C)C34CC5CC(CC(C5)C3)C4)c12  3200                 5 C–C, C–N and C–O         C19H14F2O2P2, C13H21, C3H7N, CH3 and CO2
BNNC1COC(C=CC(F)(F)F)COC(NNC(=O)O)CO1                                                      3200                 C–C, 2 C–N, 3 C–O and N–H  C2H7BN2O, C4H3F3O, CH2N2O2, C2H4 and CH2O

* * *

| SMILES | first breaks at (K) | bonds broken | pieces |
| --- | --- | --- | --- |
| COC1COC(c2ccc(ONNP)cc2)COC(Cl)CO1 | 2500 | N–O | C13H16ClO5 and PH4N2 |
| O=C(Cl)SSC=CC1CC(C(=O)O)CC(c2ccccc2)C1 | 3200 | 3 C–C | C8H8, C5H5ClOS2 and C3H4O2 |
| O=C(O)c1ccc(Sc2ccccc2)s1 | none up to 4000 | none | C11H8O2S2 |
| O=C(OBr)C12c3ccccc3C(C(=O)OBr)(c3ccccc31)c1ccccc12 | 2500 | Br–O and C–C | C21H12BrO2, CO2 (carbon dioxide) and Br |
| O=C(O)B1NBNBN1C(=O)O | 3200 | B–C, C–N, C–O and O–H | B3H4N3, H2O, CO2 and CO (carbon monoxide) |
| CC(C)(C)OC(=O)c1ccc(-c2ccc3c(c2)C2c4ccccc4C3c3cc(-c4ccc(C(=O)OC(C)(C)C)cc4)ccc32)cc1 | 4000 | 3 C–C and C–H | C40H32O4 and 2 CH3 |
| OPBC(F)(F)P1(C#C[SiH2]P)=N[PH](P)=N[PH2]=N1 | 2500 | B–C, B–P, C–F and P–P | C3H10BF2N3OP5Si and H2P |
| NCSNC1C(C[SiH3])C(C(=O)NOC(=O)OC=O)C1C12CC(C1)C2 | 2500 | C–S | C13H19N2O5SSi and CH4N |
| Nc1cc(N)c2c(N)cc(N)c(N)c2c1 | none up to 4000 | none | C10H13N5 |
| CC(C)(C)OC(=O)C1C(C(=O)OC(C)(C)C)C(C(=O)OC(C)(C)C)C1C(=O)OC(C)(C)C | 3200 | C–H and C–O | C20H32O8 and C4H8 |
| CC(C)(C)[SiH](C(C)(C)C)[Si](C(C)(C)C)(C(C)(C)C)C(C)(C)C | 2500 | C–Si | C16H37Si2 and C4H9 |
| C=CPSSNSSPC=C | 2500 | C–P and N–S | C2H5NPS2 and C2H4PS2 |